Calculated molecules in contact (gas phase, best geometry found, against the relaxed molecules far apart, ±0.1 kcal/mol)

| pair | interaction energy (kcal/mol) |
| --- | --- |
| C[C@@H](O)Br with pyrrole, c1cc[nH]c1 | -8.3 |
| BCC1CCC1 with pyrrole, c1cc[nH]c1 | -7.2 |
| NCC1CC1 with ethanol, CCO | -8.3 |
| [SiH3]C1=CC1 with methane, C | -1.2 |
| CO[C@@H]1CN1 with furan, c1ccoc1 | -3.8 |
| COCC=S with ethylene oxide, C1CO1 | -4.6 |

19
C[C@@H](O)Br and c1cc[nH]c1, interaction energy -8.3 kcal/mol
C -2.677 -1.092 1.255
C -1.454 -0.364 0.777
O -1.267 -0.590 -0.555
Br -1.744 1.604 1.153
H -2.868 -0.882 2.303
H -3.539 -0.789 0.665
H -2.516 -2.162 1.119
H -0.564 -0.562 1.368
H -0.365 -0.356 -0.813
C 2.194 -0.500 -0.346
C 1.838 -0.180 -1.687
C 1.317 1.094 -1.677
N 1.355 1.551 -0.390
C 1.875 0.589 0.431
H 2.642 -1.413 0.003
H 1.964 -0.801 -2.556
H 0.924 1.701 -2.472
H 0.913 2.392 -0.067
H 1.972 0.757 1.488

23
NCC1CC1 and CCO, interaction energy -8.3 kcal/mol
N -1.696 0.774 -0.047
C -1.620 -0.267 0.987
C -0.187 -0.627 1.241
C 0.620 0.249 2.160
C 0.214 -1.135 2.593
H -2.658 1.030 -0.225
H -1.224 1.608 0.280
H -2.164 -1.138 0.620
H -2.083 0.040 1.932
H 0.332 -1.039 0.387
H 0.115 1.081 2.631
H 1.658 0.423 1.920
H -0.555 -1.215 3.346
H 0.979 -1.894 2.641
C 1.744 0.445 -1.905
C 0.587 0.150 -2.843
O -0.421 -0.628 -2.231
H 2.526 1.005 -2.418
H 2.170 -0.485 -1.531
H 1.408 1.033 -1.050
H 0.940 -0.422 -3.700
H 0.172 1.088 -3.228
H -0.858 -0.077 -1.558